**Bond dissociation enthalpy by substituent (calculated, isolated molecules, 298.15 K, from a machine-learned potential, ±2 kJ/mol)**

substituent	molecule	product	bond dissociation enthalpy (kJ/mol)
carboxy	COC(CN)CC(=O)O	CO[C](CN)CC(=O)O + [H]	390
dimethylamino	COC(CN)CN(C)C	CO[C](CN)CN(C)C + [H]	392
isopropenyl	C=C(C)CC(CN)OC	C=C(C)C[C](CN)OC + [H]	398
vinyl	C=CCC(CN)OC	C=CC[C](CN)OC + [H]	401
4-aminophenyl	COC(CN)Cc1ccc(N)cc1	CO[C](CN)Cc1ccc(N)cc1 + [H]	402

substituent	molecule	product	bond dissociation enthalpy (kJ/mol)
cyclopropyl	C#Cc1ccncc1C1CC1	C#Cc1ccn[c]c1C1CC1 + [H]	441
acetyl	C#Cc1ccncc1C(C)=O	C#Cc1ccn[c]c1C(C)=O + [H]	446
mercapto	C#Cc1ccncc1S	C#Cc1ccn[c]c1S + [H]	450
chloro	C#Cc1ccncc1Cl	C#Cc1ccn[c]c1Cl + [H]	455
cyano	C#Cc1ccncc1C#N	C#Cc1ccn[c]c1C#N + [H]	456

substituent	molecule	product	bond dissociation enthalpy (kJ/mol)
dimethylamino	CN(C)c1cccc(S(C)(=O)=O)c1	CN(C)c1c[c]cc(S(C)(=O)=O)c1 + [H]	471
methoxy	COc1cccc(S(C)(=O)=O)c1	COc1c[c]cc(S(C)(=O)=O)c1 + [H]	473
mercapto	CS(=O)(=O)c1cccc(S)c1	CS(=O)(=O)c1c[c]cc(S)c1 + [H]	474
carbamoyl	CS(=O)(=O)c1cccc(C(N)=O)c1	CS(=O)(=O)c1c[c]cc(C(N)=O)c1 + [H]	475
nitro	CS(=O)(=O)c1cccc([N+](=O)[O-])c1	CS(=O)(=O)c1c[c]cc([N+](=O)[O-])c1 + [H]	477